Enthalpies of isomers of C11H8ClNO2 (calculated, isolated molecules, 298.15 K, ±3 kJ/mol):

isomer,relative enthalpy (kJ/mol)
N#Cc1ccc(C(=O)CCC(=O)Cl)cc1,0
N#Cc1ccc(CC(=O)/C=C(\O)Cl)cc1,34
N#CCC(=O)CC(=O)c1ccc(Cl)cc1,38
N#Cc1ccc(C(=O)CC(=O)CCl)cc1,43